Conformers (calculated, isolated molecules, atoms numbered as in the SMILES, hydrogens last, ±0.4 kJ/mol)

**OC[C@@H]1CC[C@@H]2[C@H](CCc3ccccc3)CCC[C@H]2NC1**

conformer,shape,energy above the lowest (kJ/mol)
1,H22-O1-C2-C3 -179°; O1-C2-C3-C4 -176°; C6-C7-C8-C9 174°; C7-C8-C9-C10 -174°; C8-C9-C10-C11 -89°; C5 on C6 equatorial; C8 on C7 axial; N20 on C19 equatorial,0.0
2,H22-O1-C2-C3 -178°; O1-C2-C3-C4 61°; C6-C7-C8-C9 171°; C7-C8-C9-C10 -174°; C8-C9-C10-C11 91°; C5 on C6 equatorial; C8 on C7 axial; N20 on C19 equatorial; hydrogen bond N20-H···O1 2.13 Å,2.0
3,H22-O1-C2-C3 70°; O1-C2-C3-C4 65°; C6-C7-C8-C9 180°; C7-C8-C9-C10 -173°; C8-C9-C10-C11 98°; C5 on C6 equatorial; C8 on C7 axial; N20 on C19 equatorial,3.8
4,H22-O1-C2-C3 -61°; O1-C2-C3-C4 -62°; C6-C7-C8-C9 169°; C7-C8-C9-C10 82°; C8-C9-C10-C11 57°; C5 on C6 equatorial; C8 on C7 axial; N20 on C19 equatorial,7.7
5,H22-O1-C2-C3 -63°; O1-C2-C3-C4 -62°; C6-C7-C8-C9 -180°; C7-C8-C9-C10 -172°; C8-C9-C10-C11 -81°; C5 on C6 equatorial; C8 on C7 axial; N20 on C19 equatorial,10.6

**OC[C@@H]1CC[C@H]2[C@@H](CCc3ccccc3)CCC[C@@H]2NC1**

conformer,shape,energy above the lowest (kJ/mol)
1,H22-O1-C2-C3 62°; O1-C2-C3-C4 -173°; C6-C7-C8-C9 -167°; C7-C8-C9-C10 60°; C8-C9-C10-C11 72°; C5 on C6 equatorial; C8 on C7 axial; N20 on C19 equatorial,0.0
2,H22-O1-C2-C3 -69°; O1-C2-C3-C4 67°; C6-C7-C8-C9 -166°; C7-C8-C9-C10 59°; C8-C9-C10-C11 -107°; C5 on C6 equatorial; C8 on C7 axial; N20 on C19 equatorial,3.3
3,H22-O1-C2-C3 180°; O1-C2-C3-C4 -171°; C6-C7-C8-C9 -160°; C7-C8-C9-C10 -74°; C8-C9-C10-C11 120°; C5 on C6 equatorial; C8 on C7 axial; N20 on C19 equatorial,6.3
4,H22-O1-C2-C3 83°; O1-C2-C3-C4 70°; C6-C7-C8-C9 -179°; C7-C8-C9-C10 169°; C8-C9-C10-C11 19°; C5 on C6 equatorial; C8 on C7 axial; N20 on C19 equatorial,7.6
5,H22-O1-C2-C3 180°; O1-C2-C3-C4 -171°; C6-C7-C8-C9 -161°; C7-C8-C9-C10 -178°; C8-C9-C10-C11 172°; C5 on C6 equatorial; C8 on C7 axial; N20 on C19 equatorial,7.7

**C=Cc1ccc2cccc(C(=O)OC)c2c1**

conformer,shape,energy above the lowest (kJ/mol)
1,C1-C2-C3-C4 0°; C9-C10-C11-O12 156°; C10-C11-O13-C14 177°,0.0
2,C1-C2-C3-C4 164°; C9-C10-C11-O12 -157°; C10-C11-O13-C14 -177°,2.8
3,C1-C2-C3-C4 -3°; C9-C10-C11-O12 -27°; C10-C11-O13-C14 -178°,5.3
4,C1-C2-C3-C4 161°; C9-C10-C11-O12 27°; C10-C11-O13-C14 178°,8.3

**C#Cc1ccnc(OC)n1**

conformer,shape,energy above the lowest (kJ/mol)
1,N6-C7-O8-C9 180°,0.0
2,N6-C7-O8-C9 0°,1.3

**C1=CCN(Cc2ccccc2)C=C1**

conformer,shape,energy above the lowest (kJ/mol)
1,C3-N4-C5-C6 -169°; N4-C5-C6-C7 49°,0.0
2,C3-N4-C5-C6 61°; N4-C5-C6-C7 39°,0.2
3,C3-N4-C5-C6 -57°; N4-C5-C6-C7 -64°,0.9
4,C3-N4-C5-C6 59°; N4-C5-C6-C7 74°,1.3

**FC(F)(F)BCCCl**

conformer,shape,energy above the lowest (kJ/mol)
1,F1-C2-B5-C6 123°; C2-B5-C6-C7 -169°; B5-C6-C7-Cl8 63°,0.0
2,F1-C2-B5-C6 120°; C2-B5-C6-C7 -180°; B5-C6-C7-Cl8 -180°,1.2
3,F1-C2-B5-C6 92°; C2-B5-C6-C7 122°; B5-C6-C7-Cl8 -34°,1.3
4,F1-C2-B5-C6 -180°; C2-B5-C6-C7 -1°; B5-C6-C7-Cl8 180°,3.0
5,F1-C2-B5-C6 180°; C2-B5-C6-C7 180°; B5-C6-C7-Cl8 -180°,3.7